Computed bond dissociation enthalpies (isolated molecules, 298.15 K, some bonds left out, machine-learned potential, ±2 kJ/mol):

C=CC=C(CCO)C(=O)S(C)(=O)=O:

bond	radicals formed	bond dissociation enthalpy (kJ/mol)
C-C	[CH]=C + [CH]=C(CCO)C(=O)S(C)(=O)=O	494.2
C-C	C=CC=[C]C(=O)S(C)(=O)=O + [CH2]CO	431.8
C-C	[CH2]C(=CC=C)C(=O)S(C)(=O)=O + [CH2]O	303.7
C-O	[CH2]CC(=CC=C)C(=O)S(C)(=O)=O + [OH]	401.3
C-S	C=CC=C([C]=O)CCO + C[S](=O)=O	245.7
C-S	C=CC=C(CCO)C(=O)[S](=O)=O + [CH3]	286.2
C-H	[CH]=CC=C(CCO)C(=O)S(C)(=O)=O + [H]	469.6
C-H	C=[C]C=C(CCO)C(=O)S(C)(=O)=O + [H]	403.8
C-H	C=C[C]=C(CCO)C(=O)S(C)(=O)=O + [H]	432.1
C-H	C=CC=C([CH]CO)C(=O)S(C)(=O)=O + [H]	367.2
C-H	C=CC=C(C[CH]O)C(=O)S(C)(=O)=O + [H]	396.1
O-H	C=CC=C(CC[O])C(=O)S(C)(=O)=O + [H]	451.1
C-H	[CH2]S(=O)(=O)C(=O)C(=CC=C)CCO + [H]	441.2

C=CC=C(CCl)C(=O)C(C)=O:

bond	radicals formed	bond dissociation enthalpy (kJ/mol)
C-C	[CH]=C + [CH]=C(CCl)C(=O)C(C)=O	486.3
C-C	C=CC=[C]C(=O)C(C)=O + [CH2]Cl	412.8
C-Cl	[CH2]C(=CC=C)C(=O)C(C)=O + [Cl]	284.6
C-C	C=CC=[C]CCl + CC(=O)[C]=O	389.4
C-C	C=CC=C([C]=O)CCl + C[C]=O	301.9
C-C	C=CC=C(CCl)C(=O)[C]=O + [CH3]	347.5
C-H	[CH]=CC=C(CCl)C(=O)C(C)=O + [H]	471.0
C-H	C=[C]C=C(CCl)C(=O)C(C)=O + [H]	398.9
C-H	C=C[C]=C(CCl)C(=O)C(C)=O + [H]	426.6
C-H	C=CC=C([CH]Cl)C(=O)C(C)=O + [H]	349.8
C-H	[CH2]C(=O)C(=O)C(=CC=C)CCl + [H]	400.2

C=CC=C(CF)C(=O)Cl:

bond	radicals formed	bond dissociation enthalpy (kJ/mol)
C-C	[CH]=C + [CH]=C(CF)C(=O)Cl	488.7
C-C	C=CC=[C]C(=O)Cl + [CH2]F	425.0
C-F	[CH2]C(=CC=C)C(=O)Cl + [F]	394.4
C-C	C=CC=[C]CF + O=[C]Cl	406.0
C-Cl	C=CC=C([C]=O)CF + [Cl]	342.9
C-H	[CH]=CC=C(CF)C(=O)Cl + [H]	469.8
C-H	C=[C]C=C(CF)C(=O)Cl + [H]	406.6
C-H	C=C[C]=C(CF)C(=O)Cl + [H]	427.0
C-H	C=CC=C([CH]F)C(=O)Cl + [H]	344.0

C=CC=C(CF)C(=O)OC(F)(F)F:

bond	radicals formed	bond dissociation enthalpy (kJ/mol)
C-C	[CH]=C + [CH]=C(CF)C(=O)OC(F)(F)F	491.2
C-C	C=CC=[C]C(=O)OC(F)(F)F + [CH2]F	430.9
C-F	[CH2]C(=CC=C)C(=O)OC(F)(F)F + [F]	389.6
C-C	C=CC=[C]CF + O=[C]OC(F)(F)F	436.4
C-O	C=CC=C([C]=O)CF + [O]C(F)(F)F	423.7
C-O	C=CC=C(CF)C([O])=O + F[C](F)F	412.9
C-F	C=CC=C(CF)C(=O)O[C](F)F + [F]	533.0
C-H	[CH]=CC=C(CF)C(=O)OC(F)(F)F + [H]	469.7
C-H	C=[C]C=C(CF)C(=O)OC(F)(F)F + [H]	408.0
C-H	C=C[C]=C(CF)C(=O)OC(F)(F)F + [H]	429.3
C-H	C=CC=C([CH]F)C(=O)OC(F)(F)F + [H]	342.2

C=CC=C(CN)C(=O)C1CO1:

bond	radicals formed	bond dissociation enthalpy (kJ/mol)
C-C	[CH]=C + [CH]=C(CN)C(=O)C1CO1	479.2
C-C	C=CC=[C]C(=O)C1CO1 + [CH2]N	388.4
C-N	[CH2]C(=CC=C)C(=O)C1CO1 + [NH2]	287.6
C-C	C=CC=[C]CN + O=[C]C1CO1	396.0
C-C	C=CC=C([C]=O)CN + [CH]1CO1	359.0
C-H	[CH]=CC=C(CN)C(=O)C1CO1 + [H]	469.3
C-H	C=[C]C=C(CN)C(=O)C1CO1 + [H]	401.8
C-H	C=C[C]=C(CN)C(=O)C1CO1 + [H]	415.8
C-H	C=CC=C([CH]N)C(=O)C1CO1 + [H]	307.2
N-H	C=CC=C(C[NH])C(=O)C1CO1 + [H]	419.0
C-H	C=CC=C(CN)C(=O)[C]1CO1 + [H]	399.6
C-H	C=CC=C(CN)C(=O)C1[CH]O1 + [H]	440.4

C=CC=C(CN)C(=O)CC(=O)O:

bond	radicals formed	bond dissociation enthalpy (kJ/mol)
C-C	[CH]=C + [CH]=C(CN)C(=O)CC(=O)O	483.5
C-C	C=CC=[C]C(=O)CC(=O)O + [CH2]N	396.8
C-N	[CH2]C(=CC=C)C(=O)CC(=O)O + [NH2]	288.9
C-C	C=CC=[C]CN + O=[C]CC(=O)O	400.7
C-C	C=CC=C([C]=O)CN + [CH2]C(=O)O	322.6
C-C	[CH2]C(=O)C(=CC=C)CN + O=[C]O	360.0
C-O	C=CC=C(CN)C(=O)C[C]=O + [OH]	454.8
C-H	[CH]=CC=C(CN)C(=O)CC(=O)O + [H]	468.5
C-H	C=[C]C=C(CN)C(=O)CC(=O)O + [H]	406.7
C-H	C=C[C]=C(CN)C(=O)CC(=O)O + [H]	421.3
C-H	C=CC=C([CH]N)C(=O)CC(=O)O + [H]	308.7
N-H	C=CC=C(C[NH])C(=O)CC(=O)O + [H]	421.4
C-H	C=CC=C(CN)C(=O)[CH]C(=O)O + [H]	381.0
O-H	C=CC=C(CN)C(=O)CC([O])=O + [H]	459.3

C=CC=C(CN)C(=O)CCl:

bond	radicals formed	bond dissociation enthalpy (kJ/mol)
C-C	[CH]=C + [CH]=C(CN)C(=O)CCl	480.4
C-C	C=CC=[C]C(=O)CCl + [CH2]N	386.9
C-N	[CH2]C(=CC=C)C(=O)CCl + [NH2]	288.7
C-C	C=CC=[C]CN + O=[C]CCl	392.8
C-C	C=CC=C([C]=O)CN + [CH2]Cl	326.2
C-Cl	[CH2]C(=O)C(=CC=C)CN + [Cl]	318.8
C-H	[CH]=CC=C(CN)C(=O)CCl + [H]	466.9
C-H	C=[C]C=C(CN)C(=O)CCl + [H]	400.0
C-H	C=C[C]=C(CN)C(=O)CCl + [H]	419.6
C-H	C=CC=C([CH]N)C(=O)CCl + [H]	310.1
N-H	C=CC=C(C[NH])C(=O)CCl + [H]	419.8
C-H	C=CC=C(CN)C(=O)[CH]Cl + [H]	377.2

C=CC=C(CN)C(=O)COC:

bond	radicals formed	bond dissociation enthalpy (kJ/mol)
C-C	[CH]=C + [CH]=C(CN)C(=O)COC	482.3
C-C	C=CC=[C]C(=O)COC + [CH2]N	388.1
C-N	[CH2]C(=CC=C)C(=O)COC + [NH2]	291.0
C-C	C=CC=[C]CN + COC[C]=O	391.0
C-C	C=CC=C([C]=O)CN + [CH2]OC	321.8
C-O	[CH2]C(=O)C(=CC=C)CN + C[O]	327.0
C-O	C=CC=C(CN)C(=O)C[O] + [CH3]	346.7
C-H	[CH]=CC=C(CN)C(=O)COC + [H]	470.9
C-H	C=[C]C=C(CN)C(=O)COC + [H]	406.7
C-H	C=C[C]=C(CN)C(=O)COC + [H]	421.1
C-H	C=CC=C([CH]N)C(=O)COC + [H]	297.7
N-H	C=CC=C(C[NH])C(=O)COC + [H]	421.2
C-H	C=CC=C(CN)C(=O)[CH]OC + [H]	357.5
C-H	[CH2]OCC(=O)C(=CC=C)CN + [H]	407.3